## Bond lengths and angles (computed, isolated molecules, atoms numbered as in the SMILES, hydrogens last)

### CC(=O)C[C@@H]1O[C@H]1C#N

bond   length (Å)
C1-C2  1.500
C2=O3  1.211
C2-C4  1.522
C4-C5  1.507
C5-O6  1.429
O6-C7  1.431
C7-C8  1.449
C8#N9  1.156
C7-C5  1.467

angle     value (degrees)
C1-C2-O3  122.9
C1-C2-C4  117.0
O3-C2-C4  120.1
C2-C4-C5  111.1
C4-C5-O6  116.6
C4-C5-C7  122.2
O6-C5-C7  59.2
C5-O6-C7  61.7
O6-C7-C8  115.4
O6-C7-C5  59.1
C8-C7-C5  119.2
C7-C8-N9  179.1

### C=Cc1cnccn1

bond   length (Å)
C1=C2  1.335
C2-C3  1.467
C3:C4  1.398
C4:N5  1.331
N5:C6  1.332
C6:C7  1.392
C7:N8  1.329
N8:C3  1.340

angle     value (degrees)
C1-C2-C3  123.8
C2-C3-C4  120.2
C2-C3-N8  119.1
C4-C3-N8  120.7
C3-C4-N5  123.0
C4-N5-C6  115.7
N5-C6-C7  121.8
C6-C7-N8  122.4
C7-N8-C3  116.4

### CC(C)(C)C(=N)CF

bond   length (Å)
C1-C2  1.534
C2-C3  1.532
C2-C4  1.524
C2-C5  1.520
C5=N6  1.270
C5-C7  1.512
C7-F8  1.381

angle     value (degrees)
C1-C2-C3  109.3
C1-C2-C4  109.1
C1-C2-C5  108.3
C3-C2-C4  109.4
C3-C2-C5  110.6
C4-C2-C5  110.1
C2-C5-N6  120.9
C2-C5-C7  116.7
N6-C5-C7  122.4
C5-C7-F8  110.5

### CN(C)CCCCCN(C)C

bond    length (Å)
C1-N2   1.451
N2-C3   1.451
N2-C4   1.456
C4-C5   1.519
C5-C6   1.523
C6-C7   1.525
C7-C8   1.524
C8-N9   1.456
N9-C10  1.451
N9-C11  1.450

angle       value (degrees)
C1-N2-C3    109.5
C1-N2-C4    109.8
C3-N2-C4    111.5
N2-C4-C5    113.8
C4-C5-C6    111.3
C5-C6-C7    113.4
C6-C7-C8    113.7
C7-C8-N9    113.4
C8-N9-C10   111.4
C8-N9-C11   109.9
C10-N9-C11  109.8